Electron affinities of radicals (computed, isolated molecules, 298.15 K, ±2 kJ/mol)

radical: anion, electron affinity (kJ/mol)
[CH2]C(=O)OC(F)C=C: C=CC(F)OC([CH2-])=O, 210.0
[CH2]C(=O)OC(C=C)SC: C=CC(OC([CH2-])=O)SC, 206.1
[CH2]C(=O)OC(C=C)OC: C=CC(OC)OC([CH2-])=O, 199.1
C=CCOC(=O)[CH]Br: C=CCOC(=O)[CH-]Br, 201.9
C=CCOC(=O)[CH]C#N: C=CCOC(=O)[CH-]C#N, 276.8
C=CCOC(=O)[CH]CC: C=CCOC(=O)[CH-]CC, 160.8
C=CCOC(=O)[CH]CN: C=CCOC(=O)[CH-]CN, 181.5
C=CCOC(=O)CC[NH]: C=CCOC(=O)CC[NH-], 103.3
C=CCOC(=O)[CH]CO: C=CCOC(=O)[CH-]CO, 197.3
C=CCOC(=O)CC[O]: C=CCOC(=O)CC[O-], 225.5
C=CCOC(=O)[CH]F: C=CCOC(=O)[CH-]F, 165.6
C=CCOC(=O)[CH]OC: C=CCOC(=O)[CH-]OC, 138.3
[C]#CC(C=C)OC=N: [C-]#CC(C=C)OC=N, 335.7
[C]#CCC(C=C)OC=N: [C-]#CCC(C=C)OC=N, 300.2